## Reaction enthalpies from bond strengths (calculated, isolated molecules, 298.15 K, bond dissociation enthalpies in kcal/mol, ±0.6 kcal/mol)

C=Cc1ccc([N+](=O)[O-])o1 + ClCl (chlorine) -> O=[N+]([O-])c1ccc(C=CCl)o1 + Cl (hydrogen chloride): ΔH -28.1 kcal/mol
  broken: C-H in C=Cc1ccc([N+](=O)[O-])o1 113.2, Cl-Cl in ClCl (chlorine) 57.8
  formed: C-Cl in O=[N+]([O-])c1ccc(C=CCl)o1 96.1, H-Cl in Cl (hydrogen chloride) 103.0

O=CCOC(=O)c1cccc([N+](=O)[O-])c1 + [H][H] (hydrogen) -> C=O (formaldehyde) + COC(=O)c1cccc([N+](=O)[O-])c1: ΔH -2.9 kcal/mol
  broken: C-C in O=CCOC(=O)c1cccc([N+](=O)[O-])c1 80.7, H-H in [H][H] (hydrogen) 104.1
  formed: C-H in C=O (formaldehyde) 88.1, C-H in COC(=O)c1cccc([N+](=O)[O-])c1 99.6